## Calculated reaction thermochemistry (gas phase, 298.15 K, machine-learned potential, ±0.02 eV)

reaction,type,reaction enthalpy (eV),ΔG (eV)
O=C(O)C(=O)CBr + [H][H] -> O=C(O)C(O)CBr,hydrogenation of the C=O bond,-1.006,-0.622